## Calculated conformers (isolated molecules, atoms numbered as in the SMILES, hydrogens last, ±0.1 kcal/mol)

### C1C[C@@H]2CCC[C@@]23CSC[C@H]3C1

conformer: shape, ΔE (kcal/mol)
1: C4 on C3 axial; C6 on C7 equatorial; C8 on C7 axial; C10 on C11 equatorial, 0.00
2: C4 on C3 equatorial; C6 on C7 axial; C8 on C7 equatorial; C10 on C11 axial, 0.89
3: differs in other angles, 2.34

### C1C[C@@H]2CCC[C@]23CSC[C@@H]3C1

1: C4 on C3 equatorial; C6 on C7 equatorial; C8 on C7 axial; C10 on C11 equatorial, 0.00
2: differs in other angles, 6.66

### C1C[C@@H]2CCC[C@@]23CSCS[C@H]3C1

1: C4 on C3 axial; C6 on C7 equatorial; C8 on C7 axial; S11 on C12 equatorial; C6 on C7 axial; C3 on C7 equatorial; C13 on C12 axial, 0.00
2: differs in other angles, 2.61
3: differs in other angles, 5.84
4: differs in other angles, 6.24

### C1C[C@@H]2CCC[C@]23CSCS[C@@H]3C1

1: C4 on C3 equatorial; C6 on C7 equatorial; C8 on C7 axial; S11 on C12 equatorial; C6 on C7 axial; C3 on C7 equatorial; C13 on C12 axial, 0.00
2: differs in other angles, 5.17
3: differs in other angles, 6.96

### C1C[C@@H]2CCC[C@]23CSCS[C@H]3C1

1: differs in other angles, 0.00
2: differs in other angles, 1.86

### C1C[C@@H]2CCC[C@]23NCNC[C@@H]3C1

1: C4 on C3 equatorial; C6 on C7 equatorial; N8 on C7 axial; C11 on C12 equatorial; C6 on C7 axial; C3 on C7 equatorial; C13 on C12 axial, 0.00
2: differs in other angles, 7.36